Computed bonds broken and formed (isolated molecules, 298.15 K, bond dissociation enthalpies in kJ/mol, ±3 kJ/mol):

O=C(CCl)Nc1cccc(-c2ccccc2)c1 + hydrogen bromide (Br) -> bromobenzene (Brc1ccccc1) + O=C(CCl)Nc1ccccc1; broken C-C in O=C(CCl)Nc1cccc(-c2ccccc2)c1 495, Br-H in hydrogen bromide (Br) 365; formed C-Br in bromobenzene (Brc1ccccc1) 343, C-H in O=C(CCl)Nc1ccccc1 472; ΔH 860 - 815 = 45 kJ/mol

O=C(CCl)Nc1cccc(Cc2ccccc2)c1 + chloromethane (CCl) -> CCC(=O)Nc1cccc(Cc2ccccc2)c1 + chlorine (ClCl); broken C-Cl in O=C(CCl)Nc1cccc(Cc2ccccc2)c1 334, C-Cl in chloromethane (CCl) 350; formed C-C in CCC(=O)Nc1cccc(Cc2ccccc2)c1 359, Cl-Cl in chlorine (ClCl) 242; ΔH 684 - 601 = 83 kJ/mol

O=C(CCl)Nc1cccc([N+](=O)[O-])c1 + hydrogen ([H][H]) -> O=[NH+][O-] + O=C(CCl)Nc1ccccc1; broken N-C in O=C(CCl)Nc1cccc([N+](=O)[O-])c1 306, H-H in hydrogen ([H][H]) 435; formed N-H in O=[NH+][O-] 294, C-H in O=C(CCl)Nc1ccccc1 472; ΔH 741 - 766 = -25 kJ/mol

O=C(CF)Nc1cccc(CO)c1 + methane (C) -> CCC(=O)Nc1cccc(CO)c1 + hydrogen fluoride (F); broken C-F in O=C(CF)Nc1cccc(CO)c1 453, C-H in methane (C) 438; formed C-C in CCC(=O)Nc1cccc(CO)c1 360, F-H in hydrogen fluoride (F) 570; ΔH 891 - 930 = -39 kJ/mol

O=C(CF)Nc1cccc(Cc2ccccc2)c1 + bromine (BrBr) -> BrCc1ccccc1 + O=C(CF)Nc1cccc(Br)c1; broken C-C in O=C(CF)Nc1cccc(Cc2ccccc2)c1 380, Br-Br in bromine (BrBr) 192; formed C-Br in BrCc1ccccc1 245, C-Br in O=C(CF)Nc1cccc(Br)c1 342; ΔH 572 - 587 = -15 kJ/mol